## Electron affinities of radicals (computed, gas phase, 298.15 K, from a machine-learned potential, ±0.4 kcal/mol)

radical,anion,electron affinity (kcal/mol)
CCOCC[NH],CCOCC[NH-],18.8
CCOCC[O],CCOCC[O-],45.7